## Electron affinities of radicals (computed, gas phase, 298.15 K, from a machine-learned potential, ±0.5 kcal/mol)

radical,anion,electron affinity (kcal/mol)
[NH]CC1CCC(S)CC1,[NH-]CC1CCC(S)CC1,21.3
[NH]CC1CCC(Oc2ccccc2)CC1,[NH-]CC1CCC(Oc2ccccc2)CC1,22.4
NCC1CCC([S])CC1,NCC1CCC([S-])CC1,50.9